Calculated bond dissociation enthalpy by substituent (gas phase, 298.15 K, ±0.5 kcal/mol)

| substituent | molecule | product | bond dissociation enthalpy (kcal/mol) |
| --- | --- | --- | --- |
| bromo | FC(F)(F)OCCCBr | [CH2]OC(F)(F)F + [CH2]CBr | 89.3 |
| dihydroxyboryl | OB(O)CCCOC(F)(F)F | [CH2]CB(O)O + [CH2]OC(F)(F)F | 90.2 |
| H | CCCOC(F)(F)F | [CH2]C + [CH2]OC(F)(F)F | 91.0 |
| chloro | FC(F)(F)OCCCCl | [CH2]OC(F)(F)F + [CH2]CCl | 91.1 |
| allyl | C=CCCCCOC(F)(F)F | [CH2]CCC=C + [CH2]OC(F)(F)F | 91.6 |
| formyl | O=CCCCOC(F)(F)F | [CH2]CC=O + [CH2]OC(F)(F)F | 91.7 |
| methoxymethyl | COCCCCOC(F)(F)F | [CH2]CCOC + [CH2]OC(F)(F)F | 92.0 |
| amino | NCCCOC(F)(F)F | [CH2]CN + [CH2]OC(F)(F)F | 92.2 |
| 4-chlorophenyl | FC(F)(F)OCCCc1ccc(Cl)cc1 | [CH2]OC(F)(F)F + [CH2]Cc1ccc(Cl)cc1 | 92.6 |